Bond strengths (calculated, isolated molecules, 298.15 K, from a machine-learned potential, ±1.8 kJ/mol)

**NC(O)CCc1ccccc1**

{"bond": "C-C", "radicals_formed": "[CH2]C(N)O + benzyl radical, [CH2]c1ccccc1", "bond_dissociation_enthalpy_kj_per_mol": 329.4}
{"bond": "C-C", "radicals_formed": "N[CH]O + [CH2]Cc1ccccc1", "bond_dissociation_enthalpy_kj_per_mol": 366.9}
{"bond": "C-H", "radicals_formed": "NC(O)C[CH]c1ccccc1 + hydrogen atom, [H]", "bond_dissociation_enthalpy_kj_per_mol": 367.8}
{"bond": "C-N", "radicals_formed": "amino radical, [NH2] + O[CH]CCc1ccccc1", "bond_dissociation_enthalpy_kj_per_mol": 370.1}
{"bond": "C-H", "radicals_formed": "N[C](O)CCc1ccccc1 + hydrogen atom, [H]", "bond_dissociation_enthalpy_kj_per_mol": 393.7}
{"bond": "C-O", "radicals_formed": "N[CH]CCc1ccccc1 + hydroxyl radical, [OH]", "bond_dissociation_enthalpy_kj_per_mol": 395.1}
{"bond": "C-H", "radicals_formed": "NC(O)[CH]Cc1ccccc1 + hydrogen atom, [H]", "bond_dissociation_enthalpy_kj_per_mol": 419.5}
{"bond": "N-H", "radicals_formed": "[NH]C(O)CCc1ccccc1 + hydrogen atom, [H]", "bond_dissociation_enthalpy_kj_per_mol": 422.7}
{"bond": "C-C", "radicals_formed": "[CH2]CC(N)O + phenyl radical, [c]1ccccc1", "bond_dissociation_enthalpy_kj_per_mol": 432.3}
{"bond": "O-H", "radicals_formed": "NC([O])CCc1ccccc1 + hydrogen atom, [H]", "bond_dissociation_enthalpy_kj_per_mol": 443.6}
{"bond": "C-H", "radicals_formed": "NC(O)CCc1c[c]ccc1 + hydrogen atom, [H]", "bond_dissociation_enthalpy_kj_per_mol": 469.9}
{"bond": "C-H", "radicals_formed": "NC(O)CCc1[c]cccc1 + hydrogen atom, [H]", "bond_dissociation_enthalpy_kj_per_mol": 471.9}
{"bond": "C-H", "radicals_formed": "NC(O)CCc1cc[c]cc1 + hydrogen atom, [H]", "bond_dissociation_enthalpy_kj_per_mol": 472.0}

**NCC(O)CCl**

{"bond": "C-C", "radicals_formed": "[CH2]N + O[CH]CCl", "bond_dissociation_enthalpy_kj_per_mol": 335.9}
{"bond": "C-C", "radicals_formed": "NC[CH]O + [CH2]Cl", "bond_dissociation_enthalpy_kj_per_mol": 354.5}
{"bond": "C-Cl", "radicals_formed": "[CH2]C(O)CN + chlorine atom, [Cl]", "bond_dissociation_enthalpy_kj_per_mol": 357.9}
{"bond": "C-N", "radicals_formed": "amino radical, [NH2] + [CH2]C(O)CCl", "bond_dissociation_enthalpy_kj_per_mol": 367.7}
{"bond": "C-H", "radicals_formed": "NC[C](O)CCl + hydrogen atom, [H]", "bond_dissociation_enthalpy_kj_per_mol": 378.5}
{"bond": "C-H", "radicals_formed": "N[CH]C(O)CCl + hydrogen atom, [H]", "bond_dissociation_enthalpy_kj_per_mol": 385.4}
{"bond": "C-O", "radicals_formed": "NC[CH]CCl + hydroxyl radical, [OH]", "bond_dissociation_enthalpy_kj_per_mol": 404.4}
{"bond": "C-H", "radicals_formed": "NCC(O)[CH]Cl + hydrogen atom, [H]", "bond_dissociation_enthalpy_kj_per_mol": 411.0}
{"bond": "N-H", "radicals_formed": "[NH]CC(O)CCl + hydrogen atom, [H]", "bond_dissociation_enthalpy_kj_per_mol": 419.2}
{"bond": "O-H", "radicals_formed": "NCC([O])CCl + hydrogen atom, [H]", "bond_dissociation_enthalpy_kj_per_mol": 449.6}

**NCC(O)CF**

{"bond": "C-C", "radicals_formed": "[CH2]N + O[CH]CF", "bond_dissociation_enthalpy_kj_per_mol": 338.8}
{"bond": "C-C", "radicals_formed": "NC[CH]O + [CH2]F", "bond_dissociation_enthalpy_kj_per_mol": 365.1}
{"bond": "C-N", "radicals_formed": "amino radical, [NH2] + [CH2]C(O)CF", "bond_dissociation_enthalpy_kj_per_mol": 366.7}
{"bond": "C-H", "radicals_formed": "NC[C](O)CF + hydrogen atom, [H]", "bond_dissociation_enthalpy_kj_per_mol": 384.8}
{"bond": "C-H", "radicals_formed": "N[CH]C(O)CF + hydrogen atom, [H]", "bond_dissociation_enthalpy_kj_per_mol": 387.0}
{"bond": "C-O", "radicals_formed": "NC[CH]CF + hydroxyl radical, [OH]", "bond_dissociation_enthalpy_kj_per_mol": 410.2}
{"bond": "C-H", "radicals_formed": "NCC(O)[CH]F + hydrogen atom, [H]", "bond_dissociation_enthalpy_kj_per_mol": 418.7}
{"bond": "N-H", "radicals_formed": "[NH]CC(O)CF + hydrogen atom, [H]", "bond_dissociation_enthalpy_kj_per_mol": 419.1}
{"bond": "O-H", "radicals_formed": "NCC([O])CF + hydrogen atom, [H]", "bond_dissociation_enthalpy_kj_per_mol": 450.2}
{"bond": "C-F", "radicals_formed": "[CH2]C(O)CN + fluorine atom, [F]", "bond_dissociation_enthalpy_kj_per_mol": 472.4}